**Computed heats of reaction (gas phase, 298.15 K, ±2 to 5 kJ/mol)**

{"reaction": "C[Si](C)(C)C=CC[SiH3] + methane (C) ⇌ CC=C[Si](C)(C)C + C[SiH3]", "type": "exchange of groups with methane", "reaction_enthalpy_kj_per_mol": 5}
{"reaction": "C[Si](C)(C)C=CC[SiH3] + methane (C) ⇌ C=C[Si](C)(C)C + CC[SiH3]", "type": "exchange of groups with methane", "reaction_enthalpy_kj_per_mol": 31}
{"reaction": "C[Si](C)(C)CC=CCN + chlorine (ClCl) ⇌ C[Si](C)(CCl)CC=CCN + hydrogen chloride (Cl)", "type": "chlorination of a saturated carbon", "reaction_enthalpy_kj_per_mol": -109}
{"reaction": "C[Si](C)(C)CC=CCN + bromine (BrBr) ⇌ C[Si](C)(C)CC(Br)C(Br)CN", "type": "addition of bromine to the C=C bond", "reaction_enthalpy_kj_per_mol": -122}
{"reaction": "Cc1ccc(C=CCC(=O)O)cc1 + nitric acid (O[N+](=O)[O-]) ⇌ Cc1ccc(C=CCC(=O)O)c([N+](=O)[O-])c1 + water (O)", "type": "nitration of the aromatic ring with nitric acid", "reaction_enthalpy_kj_per_mol": -117}
{"reaction": "Cc1ccc(C=CCC(=O)O)cc1 + hydrogen chloride (Cl) ⇌ Cc1ccc(C(Cl)CCC(=O)O)cc1", "type": "addition of hydrogen chloride to the C=C bond", "reaction_enthalpy_kj_per_mol": -59}
{"reaction": "Cc1ccc(C=CCCC#N)cc1 + chlorine (ClCl) ⇌ Cc1ccc(C=CCCC#N)cc1Cl + hydrogen chloride (Cl)", "type": "chlorination of the aromatic ring", "reaction_enthalpy_kj_per_mol": -127}
{"reaction": "Cc1ccc(C=CCCC#N)cc1 + hydrogen chloride (Cl) ⇌ Cc1ccc(CC(Cl)CCC#N)cc1", "type": "addition of hydrogen chloride to the C=C bond", "reaction_enthalpy_kj_per_mol": -60}
{"reaction": "Cc1ccc(CC=Cc2ccc(C#N)cc2)cc1 + hydrogen ([H][H]) ⇌ Cc1ccc(CCCc2ccc(C#N)cc2)cc1", "type": "hydrogenation of the C=C bond", "reaction_enthalpy_kj_per_mol": -112}
{"reaction": "Cc1ccc(CC=Cc2ccc(C#N)cc2)cc1 + nitric acid (O[N+](=O)[O-]) ⇌ Cc1ccc(CC=Cc2ccc(C#N)c([N+](=O)[O-])c2)cc1 + water (O)", "type": "nitration of the aromatic ring with nitric acid", "reaction_enthalpy_kj_per_mol": -100}
{"reaction": "ClC=CCC1CC1 + chlorine (ClCl) ⇌ ClC=CC(Cl)C1CC1 + hydrogen chloride (Cl)", "type": "chlorination of a saturated carbon", "reaction_enthalpy_kj_per_mol": -126}
{"reaction": "ClC=CCC1CC1 + bromine (BrBr) ⇌ ClC(Br)C(Br)CC1CC1", "type": "addition of bromine to the C=C bond", "reaction_enthalpy_kj_per_mol": -108}
{"reaction": "ClCC=CC1CC1 + water (O) ⇌ OCC=CC1CC1 + hydrogen chloride (Cl)", "type": "exchange of chlorine for hydroxyl", "reaction_enthalpy_kj_per_mol": 26}
{"reaction": "ClCC=CC1CC1 + hydrogen bromide (Br) ⇌ ClCC(Br)CC1CC1", "type": "addition of hydrogen bromide to the C=C bond", "reaction_enthalpy_kj_per_mol": -75}
{"reaction": "ClCC=CCCc1ccccc1 + hydrogen chloride (Cl) ⇌ ClCC(Cl)CCCc1ccccc1", "type": "addition of hydrogen chloride to the C=C bond", "reaction_enthalpy_kj_per_mol": -65}
{"reaction": "ClCC=CCCc1ccccc1 + hydrogen ([H][H]) ⇌ ClCCCCCc1ccccc1", "type": "hydrogenation of the C=C bond", "reaction_enthalpy_kj_per_mol": -120}
{"reaction": "ClCC=CCc1ccc(Cl)cc1 + hydrogen chloride (Cl) ⇌ ClCCC(Cl)Cc1ccc(Cl)cc1", "type": "addition of hydrogen chloride to the C=C bond", "reaction_enthalpy_kj_per_mol": -69}
{"reaction": "ClCC=CCc1ccc(Cl)cc1 + chlorine (ClCl) ⇌ ClCC=CCc1ccc(Cl)c(Cl)c1 + hydrogen chloride (Cl)", "type": "chlorination of the aromatic ring", "reaction_enthalpy_kj_per_mol": -114}
{"reaction": "Clc1ccc(C=CCBr)cc1 + bromine (BrBr) ⇌ Clc1ccc(C(Br)C(Br)CBr)cc1", "type": "addition of bromine to the C=C bond", "reaction_enthalpy_kj_per_mol": -103}
{"reaction": "Clc1ccc(C=CCBr)cc1 + chlorine (ClCl) ⇌ Clc1ccc(C=CC(Cl)Br)cc1 + hydrogen chloride (Cl)", "type": "chlorination of a saturated carbon", "reaction_enthalpy_kj_per_mol": -108}
{"reaction": "Clc1ccc(C=CCCc2ccccc2)cc1 + bromine (BrBr) ⇌ Clc1ccc(C(Br)C(Br)CCc2ccccc2)cc1", "type": "addition of bromine to the C=C bond", "reaction_enthalpy_kj_per_mol": -112}
{"reaction": "Clc1ccc(C=CCCc2ccccc2)cc1 + hydrogen chloride (Cl) ⇌ Clc1ccc(CC(Cl)CCc2ccccc2)cc1", "type": "addition of hydrogen chloride to the C=C bond", "reaction_enthalpy_kj_per_mol": -60}
{"reaction": "Clc1ccc(CC=CBr)cc1 + chlorine (ClCl) ⇌ Clc1ccc(C(Cl)C=CBr)cc1 + hydrogen chloride (Cl)", "type": "chlorination of a saturated carbon", "reaction_enthalpy_kj_per_mol": -116}
{"reaction": "Clc1ccc(CC=CBr)cc1 + hydrogen bromide (Br) ⇌ Clc1ccc(CCC(Br)Br)cc1", "type": "addition of hydrogen bromide to the C=C bond", "reaction_enthalpy_kj_per_mol": -65}